Computed enthalpies of homolysis (gas phase, 298.15 K, machine-learned potential, ±0.5 kcal/mol)

N#Cc1cnc(O)cn1

bond: radicals formed; enthalpy of homolysis (kcal/mol)
- C-C: [C]#N + Oc1cn[c]cn1; 127.6
- C-O: N#Cc1cn[c]cn1 + [OH]; 115.9
- C-H: N#Cc1[c]nc(O)cn1 + [H]; 109.9
- C-H: N#Cc1cnc(O)[c]n1 + [H]; 108.9
- O-H: N#Cc1cnc([O])cn1 + [H]; 97.8

C=C(CO)c1cn[nH]c1

- C-C: C=[C]CO + [c]1cn[nH]c1; 123.4
- C-H: C=C(CO)c1[c][nH]nc1 + [H]; 120.3
- C-H: C=C(CO)c1[c]n[nH]c1 + [H]; 117.0
- C-H: [CH]=C(CO)c1cn[nH]c1 + [H]; 112.2
- O-H: C=C(C[O])c1cn[nH]c1 + [H]; 106.0
- N-H: C=C(CO)C1=C[N]N=C1 + [H]; 102.5
- C-C: C=[C]c1cn[nH]c1 + [CH2]O; 93.2
- C-H: C=C([CH]O)c1cn[nH]c1 + [H]; 83.6
- C-O: [CH2]C(=C)c1cn[nH]c1 + [OH]; 81.8